## Bonds broken and formed, calculated (isolated molecules, 298.15 K, bond dissociation enthalpies in kJ/mol, from a machine-learned potential, ±3 kJ/mol)

COC(=O)CS(=O)(=O)NCOC(C)=O + OO (hydrogen peroxide) -> CC(=O)OCNS(=O)(=O)CO + COC(=O)O: ΔH -281.8 kJ/mol
  broken: C-C in COC(=O)CS(=O)(=O)NCOC(C)=O 384.2, O-O in OO (hydrogen peroxide) 209.5
  formed: C-O in CC(=O)OCNS(=O)(=O)CO 407.2, C-O in COC(=O)O 468.3